## Conformers (computed, isolated molecules, atoms numbered as in the SMILES, hydrogens last, from a machine-learned potential, ±0.004 eV)

### Nc1c[nH]c(C=O)n1

conformer: shape, ΔE (eV)
1: H9-N1-C2-C3 -39°; N4-C5-C6-O7 1°, 0.000
2: H9-N1-C2-C3 38°; N4-C5-C6-O7 -180°, 0.255

### COC(=O)CNC(=O)CC(F)(F)F

1: C1-O2-C3-O4 0°; O2-C3-C5-N6 -180°; C3-C5-N6-C7 -179°; C5-N6-C7-O8 -2°; N6-C7-C9-C10 -52°, 0.000
2: C1-O2-C3-O4 1°; O2-C3-C5-N6 170°; C3-C5-N6-C7 -73°; C5-N6-C7-O8 -10°; N6-C7-C9-C10 44°, 0.034
3: C1-O2-C3-O4 0°; O2-C3-C5-N6 -180°; C3-C5-N6-C7 179°; C5-N6-C7-O8 0°; N6-C7-C9-C10 -179°, 0.073
4: C1-O2-C3-O4 -3°; O2-C3-C5-N6 -11°; C3-C5-N6-C7 -70°; C5-N6-C7-O8 -12°; N6-C7-C9-C10 -67°, 0.078
5: C1-O2-C3-O4 0°; O2-C3-C5-N6 4°; C3-C5-N6-C7 -179°; C5-N6-C7-O8 -2°; N6-C7-C9-C10 -46°, 0.098

### COCCC(=O)C(=O)CCCl

1: C1-O2-C3-C4 -176°; O2-C3-C4-C5 41°; C3-C4-C5-O6 -135°; C4-C5-C7-O8 34°; C5-C7-C9-C10 168°, 0.000
2: C1-O2-C3-C4 -177°; O2-C3-C4-C5 41°; C3-C4-C5-O6 -135°; C4-C5-C7-O8 29°; C5-C7-C9-C10 -167°, 0.047
3: C1-O2-C3-C4 173°; O2-C3-C4-C5 -70°; C3-C4-C5-O6 -22°; C4-C5-C7-O8 -1°; C5-C7-C9-C10 -165°, 0.054
4: C1-O2-C3-C4 179°; O2-C3-C4-C5 -180°; C3-C4-C5-O6 1°; C4-C5-C7-O8 0°; C5-C7-C9-C10 179°, 0.059
5: C1-O2-C3-C4 179°; O2-C3-C4-C5 -178°; C3-C4-C5-O6 0°; C4-C5-C7-O8 5°; C5-C7-C9-C10 162°, 0.065

### C/N=C(/Cc1ccc(N)cc1)P(C)C

1: N2-C3-C4-C5 99°; C3-C4-C5-C6 133°; C7-C8-N9-H22 156°; N2-C3-P12-C13 -78°, 0.000
2: N2-C3-C4-C5 -100°; C3-C4-C5-C6 -133°; C7-C8-N9-H22 156°; N2-C3-P12-C13 -179°, 0.004
3: N2-C3-C4-C5 -110°; C3-C4-C5-C6 40°; C7-C8-N9-H22 -156°; N2-C3-P12-C13 -175°, 0.022

### C/N=C(\Cc1ccc(N)cc1)P(C)C

1: N2-C3-C4-C5 -87°; C3-C4-C5-C6 -159°; C7-C8-N9-H22 -27°; N2-C3-P12-C13 24°, 0.000
2: N2-C3-C4-C5 -90°; C3-C4-C5-C6 -152°; C7-C8-N9-H22 -157°; N2-C3-P12-C13 129°, 0.000
3: N2-C3-C4-C5 -68°; C3-C4-C5-C6 127°; C7-C8-N9-H22 -156°; N2-C3-P12-C13 -13°, 0.014
4: N2-C3-C4-C5 62°; C3-C4-C5-C6 -149°; C7-C8-N9-H22 156°; N2-C3-P12-C13 -15°, 0.018
5: N2-C3-C4-C5 -114°; C3-C4-C5-C6 -135°; C7-C8-N9-H22 -157°; N2-C3-P12-C13 -27°, 0.061

### COC(=O)CN(CC#N)c1cccs1

1: C1-O2-C3-O4 1°; O2-C3-C5-N6 -165°; C3-C5-N6-C7 -71°; C5-N6-C7-C8 -48°; C5-N6-C10-C11 -150°, 0.000
2: C1-O2-C3-O4 1°; O2-C3-C5-N6 -160°; C3-C5-N6-C7 -72°; C5-N6-C7-C8 -52°; C5-N6-C10-C11 16°, 0.013
3: C1-O2-C3-O4 1°; O2-C3-C5-N6 -172°; C3-C5-N6-C7 -70°; C5-N6-C7-C8 -64°; C5-N6-C10-C11 131°, 0.015